## Reaction enthalpies from bond strengths (computed, gas phase, 298.15 K, bond dissociation enthalpies in kJ/mol, from a machine-learned potential, ±2 kJ/mol)

OCCC=CB(O)O + chloromethane, CCl -> CC(O)CC=CB(O)O + hydrogen chloride, Cl
Broken: C-H in OCCC=CB(O)O 400.2, C-Cl in chloromethane, CCl 349.7
Formed: C-C in CC(O)CC=CB(O)O 363.7, H-Cl in hydrogen chloride, Cl 431.1
ΔH = 749.9 - 794.8 = -44.9 kJ/mol

CCNCOC(C)=O + water, O -> CCNCO + acetic acid, CC(=O)O
Broken: C-O in CCNCOC(C)=O 364.9, O-H in water, O 496.4
Formed: C-O in CCNCO 382.1, O-H in acetic acid, CC(=O)O 457.3
ΔH = 861.3 - 839.4 = 21.9 kJ/mol